# Vibrations, calculated (isolated molecules, harmonic)

## C[Si](C)(C)[C@@]12CCCC[C@@H]1C[C@@H](N)[C@@H](C[C@@H](O)c1ncn[nH]1)C2, C17H32N4OSi

Frequencies (harmonic, cm-1): 30, 39, 44, 61, 72, 91, 125, 137, 145, 164, 169, 180, 188, 198, 208, 213, 227, 230, 240, 246, 256, 264, 279, 317, 324, 328, 348, 377, 382, 413, 443, 468, 473, 506, 526, 556, 609, 622, 631, 666, 677, 681, 689, 696, 707, 722, 751, 764, 772, 790, 807, 831, 842, 848, 854, 861, 864, 873, 902, 903, 910, 916, 952, 960, 978, 982, 1008, 1036, 1040, 1053, 1066, 1075, 1076, 1103, 1111, 1115, 1128, 1138, 1158, 1160, 1175, 1191, 1204, 1211, 1249, 1253, 1278, 1283, 1286, 1288, 1294, 1296, 1302, 1305, 1310, 1318, 1327, 1349, 1353, 1361, 1370, 1382, 1384, 1388, 1396, 1398, 1402, 1418, 1433, 1438, 1460, 1460, 1462, 1472, 1473, 1478, 1480, 1483, 1490, 1494, 1496, 1499, 1502, 1513, 1532, 1596, 1653, 2984, 2984, 3004, 3006, 3014, 3023, 3025, 3025, 3026, 3029, 3032, 3035, 3037, 3042, 3052, 3056, 3066, 3072, 3079, 3091, 3098, 3102, 3103, 3106, 3108, 3118, 3127, 3273, 3464, 3494, 3574, 3675
Zero-point energy: 1278.2 kJ/mol
Entropy at 298.15 K (vibrations below 60 cm^-1 counted as 60): 675.7 J/(mol K)
Rotational constants (GHz): 0.469, 0.114, 0.108

## C[Si](C)(C)[C@@]12CCCC[C@@H]1C[C@H](N)[C@@H](C[C@@H](O)c1ncn[nH]1)C2, C17H32N4OSi

Frequencies (harmonic, cm-1): 25, 30, 45, 50, 66, 84, 120, 124, 150, 158, 177, 182, 191, 197, 210, 215, 220, 233, 247, 251, 258, 264, 283, 306, 322, 326, 358, 370, 376, 413, 450, 463, 484, 507, 521, 530, 556, 618, 624, 644, 674, 681, 689, 697, 706, 718, 766, 770, 774, 800, 828, 835, 845, 854, 857, 861, 867, 877, 902, 905, 925, 936, 972, 978, 980, 1002, 1024, 1035, 1053, 1061, 1066, 1082, 1090, 1100, 1116, 1123, 1129, 1138, 1143, 1172, 1177, 1196, 1209, 1215, 1217, 1260, 1276, 1286, 1287, 1288, 1293, 1296, 1299, 1305, 1307, 1314, 1333, 1348, 1353, 1363, 1371, 1374, 1385, 1390, 1391, 1393, 1396, 1407, 1431, 1432, 1459, 1461, 1462, 1469, 1472, 1473, 1478, 1483, 1488, 1494, 1498, 1500, 1503, 1514, 1541, 1602, 1650, 2971, 2982, 2991, 3004, 3008, 3010, 3016, 3024, 3024, 3025, 3026, 3028, 3033, 3038, 3051, 3059, 3065, 3066, 3077, 3081, 3098, 3102, 3104, 3109, 3110, 3119, 3124, 3271, 3403, 3469, 3552, 3678
Zero-point energy: 1277.2 kJ/mol
Entropy at 298.15 K (vibrations below 60 cm^-1 counted as 60): 678.4 J/(mol K)
Rotational constants (GHz): 0.432, 0.119, 0.104

## C[Si](C)(C)[C@@]12CCCC[C@@H]1C[C@H](N)[C@@H](C[C@H](O)c1ncn[nH]1)C2, C17H32N4OSi

Frequencies (harmonic, cm-1): 21, 34, 44, 55, 95, 112, 126, 135, 157, 160, 174, 184, 193, 207, 210, 217, 225, 234, 244, 247, 258, 263, 309, 322, 326, 348, 350, 371, 380, 417, 452, 458, 480, 487, 528, 536, 580, 607, 626, 640, 674, 681, 688, 694, 696, 752, 766, 770, 782, 802, 805, 842, 850, 855, 857, 861, 865, 878, 905, 910, 926, 935, 975, 980, 991, 995, 1014, 1025, 1047, 1064, 1065, 1083, 1095, 1100, 1118, 1126, 1133, 1138, 1150, 1176, 1178, 1195, 1210, 1218, 1229, 1244, 1272, 1285, 1286, 1290, 1295, 1298, 1302, 1306, 1308, 1334, 1337, 1350, 1364, 1369, 1374, 1380, 1388, 1389, 1392, 1395, 1405, 1408, 1427, 1438, 1458, 1461, 1462, 1465, 1472, 1472, 1478, 1484, 1488, 1494, 1499, 1503, 1513, 1516, 1557, 1580, 1655, 2983, 2994, 3003, 3006, 3006, 3011, 3024, 3024, 3025, 3028, 3028, 3034, 3036, 3047, 3050, 3053, 3062, 3066, 3069, 3077, 3097, 3101, 3104, 3108, 3109, 3117, 3125, 3270, 3310, 3448, 3558, 3670
Zero-point energy: 1278.5 kJ/mol
Entropy at 298.15 K (vibrations below 60 cm^-1 counted as 60): 668.1 J/(mol K)
Rotational constants (GHz): 0.418, 0.136, 0.131

## C#C[C@@H]1CC[C@@H](CC)C[C@H]1C1CC1, C13H20

Frequencies (harmonic, cm-1): 52, 81, 89, 111, 127, 142, 176, 225, 238, 255, 287, 340, 367, 399, 416, 458, 476, 495, 542, 584, 638, 646, 769, 777, 798, 830, 841, 871, 892, 928, 944, 949, 980, 1005, 1021, 1046, 1051, 1070, 1072, 1076, 1108, 1118, 1130, 1134, 1154, 1191, 1200, 1204, 1225, 1254, 1261, 1284, 1293, 1310, 1325, 1328, 1351, 1362, 1376, 1389, 1396, 1407, 1418, 1432, 1474, 1483, 1491, 1495, 1501, 1508, 1516, 1519, 2166, 2982, 2991, 2998, 3008, 3010, 3018, 3032, 3037, 3055, 3068, 3079, 3088, 3109, 3119, 3136, 3138, 3150, 3225, 3241, 3461
Zero-point energy: 782.4 kJ/mol
Entropy at 298.15 K (vibrations below 60 cm^-1 counted as 60): 479.8 J/(mol K)
Rotational constants (GHz): 1.126, 0.547, 0.387

## C#C[C@@H]1CC[C@H](CC)C[C@@H]1C1CC1, C13H20

Frequencies (harmonic, cm-1): 58, 69, 89, 107, 126, 157, 163, 224, 242, 263, 295, 349, 376, 400, 407, 443, 470, 502, 597, 640, 645, 666, 772, 782, 811, 818, 840, 853, 905, 920, 924, 937, 971, 997, 999, 1030, 1046, 1057, 1073, 1085, 1106, 1116, 1124, 1141, 1165, 1187, 1202, 1211, 1226, 1240, 1260, 1280, 1302, 1310, 1321, 1330, 1356, 1371, 1374, 1392, 1395, 1410, 1417, 1437, 1473, 1483, 1490, 1493, 1500, 1508, 1516, 1518, 2163, 2977, 2993, 3015, 3016, 3023, 3026, 3035, 3041, 3055, 3071, 3078, 3088, 3107, 3118, 3137, 3142, 3158, 3223, 3237, 3461
Zero-point energy: 783.1 kJ/mol
Entropy at 298.15 K (vibrations below 60 cm^-1 counted as 60): 479.7 J/(mol K)
Rotational constants (GHz): 0.969, 0.595, 0.445

## C#C[C@@H]1CC[C@H](CC)C[C@H]1C1CC1, C13H20

Frequencies (harmonic, cm-1): 54, 67, 92, 106, 122, 150, 197, 218, 247, 286, 286, 330, 354, 398, 442, 445, 471, 540, 579, 640, 644, 704, 763, 780, 811, 825, 832, 845, 906, 914, 926, 942, 954, 986, 1017, 1029, 1047, 1064, 1066, 1075, 1087, 1118, 1134, 1142, 1164, 1170, 1203, 1208, 1224, 1232, 1275, 1291, 1302, 1311, 1324, 1344, 1350, 1360, 1380, 1387, 1398, 1412, 1417, 1440, 1474, 1482, 1491, 1496, 1501, 1507, 1516, 1518, 2164, 2992, 3015, 3017, 3022, 3027, 3035, 3036, 3044, 3055, 3070, 3078, 3089, 3107, 3118, 3138, 3144, 3166, 3225, 3238, 3463
Zero-point energy: 783.9 kJ/mol
Entropy at 298.15 K (vibrations below 60 cm^-1 counted as 60): 478.5 J/(mol K)
Rotational constants (GHz): 0.832, 0.687, 0.462